Conformers (calculated, isolated molecules, atoms numbered as in the SMILES, hydrogens last, ±0.1 kcal/mol):

**NS(=O)(=O)c1csc(/N=C/c2cc(Br)c(Br)nn2)n1**

conformer  shape                                                                      ΔE (kcal/mol)
1          H20-N1-S2-O3 180°; N1-S2-C5-C6 127°; S7-C8-N9-C10 171°; N9-C10-C11-C12 1°  0.00
2          H20-N1-S2-O3 -2°; N1-S2-C5-C6 118°; S7-C8-N9-C10 174°; N9-C10-C11-C12 1°   0.63
3          H20-N1-S2-O3 6°; N1-S2-C5-C6 -2°; S7-C8-N9-C10 179°; N9-C10-C11-C12 0°     2.50

**NS(=O)(=O)c1csc(/N=C\c2cc(Br)c(Br)nn2)n1**

conformer  shape                                                                          ΔE (kcal/mol)
1          H20-N1-S2-O3 -178°; N1-S2-C5-C6 -130°; S7-C8-N9-C10 -136°; N9-C10-C11-C12 31°  0.00
2          H20-N1-S2-O3 -46°; N1-S2-C5-C6 -130°; S7-C8-N9-C10 -137°; N9-C10-C11-C12 32°   0.01
3          H20-N1-S2-O3 180°; N1-S2-C5-C6 127°; S7-C8-N9-C10 103°; N9-C10-C11-C12 31°     0.44
4          H20-N1-S2-O3 133°; N1-S2-C5-C6 118°; S7-C8-N9-C10 -150°; N9-C10-C11-C12 -51°   1.63
5          H20-N1-S2-O3 2°; N1-S2-C5-C6 -117°; S7-C8-N9-C10 -132°; N9-C10-C11-C12 -131°   2.72

**CCO[C@@H]1CCCCN1**

conformer  shape                                                ΔE (kcal/mol)
1          C1-C2-O3-C4 173°; C2-O3-C4-C5 -175°; O3 on C4 axial  0.00
2          C1-C2-O3-C4 85°; C2-O3-C4-C5 -164°; O3 on C4 axial   1.52
3          C1-C2-O3-C4 177°; C2-O3-C4-C5 -172°; O3 on C4 axial  1.63
4          C1-C2-O3-C4 -59°; C2-O3-C4-C5 -59°; O3 on C4 axial   2.48
5          C1-C2-O3-C4 86°; C2-O3-C4-C5 -167°; O3 on C4 axial   2.71

**C=C[C@@H]1CS[C@@](C#N)(C(N)=O)C1**

conformer  shape                                                      ΔE (kcal/mol)
1          C1-C2-C3-C4 -119°; S5-C6-C9-N10 -85°; C6-C9-N10-H19 179°   0.00
2          C1-C2-C3-C4 -5°; S5-C6-C9-N10 -85°; C6-C9-N10-H19 -13°     0.78
3          C1-C2-C3-C4 -119°; S5-C6-C9-N10 -18°; C6-C9-N10-H19 -179°  1.12
4          C1-C2-C3-C4 -4°; S5-C6-C9-N10 -19°; C6-C9-N10-H19 -180°    1.87

**CSC[C@@H](N)CC#N**

conformer  shape                                                                   ΔE (kcal/mol)
1          C1-S2-C3-C4 71°; S2-C3-C4-N5 62°; C3-C4-N5-H15 -55°; C3-C4-C6-C7 179°   0.00
2          C1-S2-C3-C4 -98°; S2-C3-C4-N5 -58°; C3-C4-N5-H15 -65°; C3-C4-C6-C7 56°  0.53
3          C1-S2-C3-C4 76°; S2-C3-C4-N5 62°; C3-C4-N5-H15 59°; C3-C4-C6-C7 60°     0.73
4          C1-S2-C3-C4 177°; S2-C3-C4-N5 175°; C3-C4-N5-H15 59°; C3-C4-C6-C7 -62°  1.11
5          C1-S2-C3-C4 -101°; S2-C3-C4-N5 59°; C3-C4-N5-H15 -61°; C3-C4-C6-C7 62°  1.46